**Computed conformers of COC(=O)c1nccc(N(C)C)n1 (gas phase, atoms numbered as in the SMILES, hydrogens last, ±0.4 kJ/mol)**

conformer: shape, relative energy (kJ/mol)
1: C1-O2-C3-O4 0°; O2-C3-C5-N6 0°; C8-C9-N10-C11 -171°, 0.0
2: C1-O2-C3-O4 0°; O2-C3-C5-N6 152°; C8-C9-N10-C11 -168°, 1.8
3: C1-O2-C3-O4 0°; O2-C3-C5-N6 177°; C8-C9-N10-C11 -10°, 2.1
4: C1-O2-C3-O4 176°; O2-C3-C5-N6 -67°; C8-C9-N10-C11 -168°, 23.7